Conformers, computed (gas phase, atoms numbered as in the SMILES, hydrogens last, ±0.1 kcal/mol):

O[C@@H](c1cnc2cnncc2n1)[C@@H]1CCC[C@@H]2CCO[C@H]21:

conformer: shape | energy above the lowest (kcal/mol)
1: H22-O1-C2-C3 -163°; O1-C2-C3-C4 39°; O1-C2-C13-C14 -176°; C2 on C13 equatorial; C18 on C17 equatorial; O20 on C21 equatorial; hydrogen bond O1-H···O20 1.87 Å | 0.00
2: H22-O1-C2-C3 -1°; O1-C2-C3-C4 -178°; O1-C2-C13-C14 57°; C2 on C13 equatorial; C18 on C17 equatorial; O20 on C21 equatorial; hydrogen bond O1-H···N12 1.97 Å | 0.49
3: H22-O1-C2-C3 -23°; O1-C2-C3-C4 -157°; O1-C2-C13-C14 -59°; C2 on C13 equatorial; C18 on C17 equatorial; O20 on C21 equatorial; hydrogen bond O1-H···N12 2.08 Å | 0.93
4: H22-O1-C2-C3 -161°; O1-C2-C3-C4 -82°; O1-C2-C13-C14 179°; C2 on C13 equatorial; C18 on C17 equatorial; O20 on C21 equatorial; hydrogen bond O1-H···O20 1.88 Å | 2.28

O[C@@H](c1cnc2cnncc2n1)[C@H]1CCC[C@@H]2CCO[C@@H]21:

1: H22-O1-C2-C3 -13°; O1-C2-C3-C4 -168°; O1-C2-C13-C14 -58°; C2 on C13 equatorial; C18 on C17 axial; O20 on C21 equatorial; hydrogen bond O1-H···N12 2.03 Å | 0.00
2: H22-O1-C2-C3 -34°; O1-C2-C3-C4 -141°; O1-C2-C13-C14 57°; C2 on C13 equatorial; C18 on C17 axial; O20 on C21 equatorial; hydrogen bond O1-H···N12 2.14 Å | 0.21
3: H22-O1-C2-C3 158°; O1-C2-C3-C4 10°; O1-C2-C13-C14 -60°; C2 on C13 equatorial; C18 on C17 axial; O20 on C21 equatorial | 1.43
4: H22-O1-C2-C3 -98°; O1-C2-C3-C4 27°; O1-C2-C13-C14 173°; hydrogen bond O1-H···O20 1.88 Å | 1.92
5: H22-O1-C2-C3 -14°; O1-C2-C3-C4 -167°; O1-C2-C13-C14 -61°; hydrogen bond O1-H···N12 2.04 Å | 2.22

CP(C)[C@@H]1C[C@H]1CN:

1: C1-P2-C4-C5 -95°; C5-C6-C7-N8 150°; C6-C7-N8-H21 -53° | 0.00
2: C1-P2-C4-C5 -94°; C5-C6-C7-N8 -82°; C6-C7-N8-H21 -62° | 0.22
3: C1-P2-C4-C5 164°; C5-C6-C7-N8 -86°; C6-C7-N8-H21 180° | 0.39
4: C1-P2-C4-C5 162°; C5-C6-C7-N8 147°; C6-C7-N8-H21 178° | 0.77
5: C1-P2-C4-C5 -93°; C5-C6-C7-N8 -80°; C6-C7-N8-H21 -176° | 1.27

CC(C)(CC(F)(F)F)[N+](=O)[O-]:

1: C1-C2-C4-C5 174°; C2-C4-C5-F6 167°; C1-C2-N9-O10 69° | 0.00
2: C1-C2-C4-C5 -65°; C2-C4-C5-F6 61°; C1-C2-N9-O10 150° | 1.18